## Proton affinities (calculated, isolated molecules, 298.15 K, ±2 kJ/mol)

### c1ccc2c(c1)ccc1ncncc12

ion formed                  atom  proton affinity (kJ/mol)
c1ccc2c(c1)ccc1nc[nH+]cc12  N     934.9
c1ccc2c(c1)ccc1[nH+]cncc12  N     934.2

### CON1CCC(Br)CC1=O

ion formed            atom  proton affinity (kJ/mol)
CON1CCC(Br)CC1=[OH+]  O     913.7

### COC(=O)COC(=O)CC=O

ion formed              atom  proton affinity (kJ/mol)
COC(=[OH+])COC(=O)CC=O  O     878.0
COC(=O)COC(=[OH+])CC=O  O     857.8
C[OH+]C(=O)COC(=O)CC=O  O     811.9